**Calculated geometry and vibrations (isolated molecules, Å, at the energy minimum)**

**c1cc(N[C@H]2C[C@@H]3CCCN[C@H]3O2)c2scnc2c1, C14H17N3OS**

36
C14H17N3OS
H -1.969 -1.447 1.492
C -0.999 0.424 -0.024
H -0.262 -0.615 -1.619
C -1.749 -2.254 0.808
H 0.944 3.251 2.195
O -0.742 1.492 -0.927
C -2.241 -3.538 1.096
H 1.096 4.837 0.035
H -2.082 0.320 0.097
C 1.628 2.589 1.654
H 2.448 4.583 -1.074
H -2.371 -5.605 0.485
C 1.763 4.076 -0.398
C -0.284 0.772 1.292
C -0.157 -4.856 -2.738
C 2.541 3.410 0.735
H 0.049 -0.125 1.809
H 3.065 4.180 1.302
H -2.832 -3.673 1.990
H 0.490 3.551 -1.909
N 1.006 3.082 -1.175
C 0.842 1.645 0.768
H -0.950 1.339 1.948
C -1.219 -4.396 -0.873
C -0.722 -3.118 -1.156
N -0.880 -5.371 -1.800
N -0.447 -0.771 -0.639
H 3.293 2.750 0.300
S 0.201 -3.160 -2.616
H -0.563 3.177 0.229
C 0.090 2.437 -0.273
H 0.229 -5.424 -3.571
C -0.981 -2.012 -0.328
H 2.216 2.050 2.397
C -1.993 -4.617 0.272
H 1.541 1.010 0.216

Harmonic vibrations (cm^-1): 25, 39, 47, 104, 136, 161, 186, 213, 220, 262, 307, 340, 343, 364, 428, 440, 461, 490, 495, 504, 527, 545, 560, 582, 622, 648, 674, 715, 731, 753, 791, 799, 822, 841, 860, 868, 876, 882, 886, 916, 938, 975, 979, 998, 1020, 1037, 1072, 1097, 1105, 1117, 1120, 1128, 1157, 1167, 1172, 1199, 1208, 1216, 1255, 1258, 1288, 1294, 1316, 1324, 1327, 1346, 1352, 1366, 1370, 1379, 1380, 1400, 1415, 1427, 1447, 1473, 1480, 1486, 1494, 1502, 1507, 1512, 1534, 1625, 1637, 2878, 2946, 3014, 3023, 3043, 3044, 3053, 3086, 3095, 3098, 3128, 3188, 3206, 3220, 3221, 3514, 3575
Zero-point energy: 8.164 eV
Entropy at 298.15 K (vibrations below 60 cm^-1 counted as 60): 517.4 J/(mol K)
Rotational constants (GHz): 0.832, 0.166, 0.149

**c1cc(N[C@H]2C[C@@H]3CCCN[C@@H]3O2)c2scnc2c1, C14H17N3OS**

36
C14H17N3OS
H 4.639 2.754 -0.728
H 2.595 -0.726 0.639
S -2.544 -2.195 2.951
H -0.585 1.255 -0.183
N 1.798 1.340 -1.870
C 1.236 0.904 0.972
C -4.093 -2.988 2.956
H 3.053 2.794 -2.661
C -3.902 -0.893 -1.088
H -4.271 -0.596 -2.059
N -0.865 -0.371 1.022
C -0.005 0.419 0.207
H -5.669 -2.024 -0.573
H 1.288 1.990 0.940
C -2.898 -1.619 1.361
H -2.024 0.108 -1.392
H -4.397 -3.559 3.821
C -4.168 -2.062 0.968
H 4.521 0.413 -0.134
H 1.365 1.195 -2.773
C -2.097 -0.815 0.537
H 3.838 1.221 -2.494
H 3.989 1.325 1.265
O 0.495 -0.344 -0.913
H 1.191 0.599 2.017
C -2.621 -0.470 -0.702
C -4.687 -1.689 -0.276
H -0.375 -1.060 1.573
C 1.815 0.075 -1.157
H 2.303 -0.727 -1.723
C 3.651 2.300 -0.645
C 3.722 1.060 0.240
C 3.130 1.918 -2.019
N -4.827 -2.846 1.904
C 2.417 0.270 0.231
H 2.981 3.045 -0.214

Harmonic vibrations (cm^-1): 18, 35, 48, 90, 138, 167, 176, 190, 211, 250, 273, 339, 360, 375, 403, 437, 487, 489, 506, 516, 536, 553, 586, 613, 644, 657, 678, 713, 731, 748, 790, 796, 806, 841, 850, 863, 883, 887, 893, 912, 925, 962, 978, 990, 1014, 1044, 1070, 1073, 1088, 1103, 1110, 1121, 1142, 1162, 1169, 1194, 1204, 1234, 1254, 1271, 1292, 1296, 1315, 1326, 1330, 1337, 1357, 1365, 1368, 1374, 1381, 1386, 1403, 1421, 1436, 1480, 1489, 1496, 1500, 1503, 1512, 1514, 1544, 1623, 1640, 2938, 3000, 3024, 3047, 3055, 3073, 3076, 3082, 3092, 3097, 3129, 3190, 3214, 3219, 3220, 3529, 3559
Zero-point energy: 8.172 eV
Entropy at 298.15 K (vibrations below 60 cm^-1 counted as 60): 519.5 J/(mol K)
Rotational constants (GHz): 0.976, 0.161, 0.143

**C=C[C@H](S/C=C\C(C)(C)C)C(=C)C, C12H20S**

33
C12H20S
H 1.717 2.922 -2.717
H -1.252 3.325 -1.967
H -0.589 1.920 -2.811
S -0.877 -0.075 0.728
H 2.078 0.951 -1.279
C -2.515 -3.169 -0.627
H -0.315 -2.011 3.602
C -1.382 -2.505 -0.409
H 2.391 3.462 -1.175
H -0.675 -2.360 -1.218
C 0.476 2.457 -0.998
C -1.018 -1.900 0.908
H 1.779 -3.875 1.512
H -0.575 2.529 0.915
C 0.920 -3.457 1.005
C 1.107 1.092 -0.817
H 1.217 -0.882 -0.131
H 1.371 -2.496 3.371
C -0.806 2.339 -1.828
H 1.061 3.187 0.961
C 0.200 -2.490 1.579
H -0.244 4.105 0.199
C 0.160 3.103 0.353
H -1.538 1.697 -1.339
H 0.665 -3.865 0.038
C 1.468 3.348 -1.745
H -1.865 -1.994 1.593
C 0.543 -1.943 2.932
H -3.239 -3.319 0.163
H 1.044 4.340 -1.906
C 0.626 0.026 -0.165
H -2.749 -3.575 -1.600
H 0.815 -0.890 2.869

Harmonic vibrations (cm^-1): 14, 31, 50, 72, 91, 101, 136, 165, 220, 234, 251, 257, 269, 282, 295, 303, 372, 376, 387, 412, 418, 466, 511, 539, 637, 654, 686, 698, 707, 790, 824, 889, 923, 936, 937, 949, 952, 954, 957, 963, 1007, 1021, 1026, 1054, 1058, 1071, 1162, 1211, 1224, 1247, 1254, 1259, 1307, 1319, 1336, 1384, 1399, 1401, 1414, 1431, 1450, 1463, 1484, 1485, 1490, 1493, 1500, 1508, 1511, 1523, 1642, 1688, 1694, 3024, 3026, 3030, 3034, 3042, 3099, 3100, 3101, 3103, 3108, 3116, 3119, 3132, 3135, 3143, 3151, 3159, 3161, 3237, 3241
Zero-point energy: 7.841 eV
Entropy at 298.15 K (vibrations below 60 cm^-1 counted as 60): 535.5 J/(mol K)
Rotational constants (GHz): 1.172, 0.369, 0.332

**CC(=O)Oc1ccsc1, C6H6O2S**

15
C6H6O2S
C -0.102 0.248 -0.718
H -0.147 0.430 -4.060
C -0.625 1.511 -0.740
H 0.544 -1.283 -2.169
O -0.501 0.892 1.943
H 0.151 -0.965 3.587
O 0.229 -0.551 0.359
H -0.896 2.139 0.085
C 0.135 -0.298 -2.009
H 0.159 -2.182 2.280
C -0.215 0.574 -2.995
S -0.826 2.037 -2.358
H 1.589 -1.203 2.573
C 0.501 -1.198 2.588
C 0.005 -0.151 1.636

Harmonic vibrations (cm^-1): 36, 62, 86, 175, 296, 336, 355, 467, 548, 592, 631, 646, 690, 724, 802, 852, 892, 898, 915, 972, 1039, 1070, 1091, 1166, 1255, 1269, 1409, 1434, 1461, 1481, 1488, 1578, 1814, 3068, 3145, 3184, 3232, 3261, 3309
Zero-point energy: 2.959 eV
Entropy at 298.15 K (vibrations below 60 cm^-1 counted as 60): 390.7 J/(mol K)
Rotational constants (GHz): 4.121, 0.810, 0.680

**O[C@H](CCF)Cc1ccccc1, C10H13FO**

25
C10H13FO
C 0.339 0.464 0.953
H -0.309 0.665 1.808
C -1.894 2.332 -1.495
H 0.999 2.357 -3.252
C -0.128 1.241 -0.246
H -2.138 1.474 0.459
H -0.009 -3.699 1.201
C 0.746 1.497 -1.305
H 1.777 1.175 -1.233
H -1.357 3.102 -3.425
H 1.354 0.766 1.221
H 1.004 -1.253 -0.153
C 0.334 -1.040 0.687
C 0.910 -3.303 1.625
H 1.758 -1.446 2.236
H 0.070 -1.675 2.706
H 1.170 -3.855 2.527
C 0.792 -1.825 1.899
H -2.923 2.657 -1.561
C -1.015 2.582 -2.541
O -0.976 -1.501 0.381
C 0.308 2.163 -2.443
F 1.928 -3.521 0.700
C -1.452 1.664 -0.356
H -1.287 -1.022 -0.392

Harmonic vibrations (cm^-1): 35, 49, 71, 76, 133, 210, 259, 281, 336, 348, 412, 430, 462, 489, 562, 597, 629, 714, 762, 820, 824, 863, 879, 926, 936, 990, 1007, 1014, 1019, 1043, 1051, 1071, 1099, 1109, 1158, 1173, 1198, 1200, 1233, 1238, 1274, 1303, 1324, 1336, 1362, 1374, 1400, 1429, 1453, 1464, 1482, 1489, 1522, 1533, 1632, 1654, 3014, 3038, 3044, 3072, 3090, 3099, 3134, 3170, 3175, 3187, 3196, 3208, 3814
Zero-point energy: 5.764 eV
Entropy at 298.15 K (vibrations below 60 cm^-1 counted as 60): 449.1 J/(mol K)
Rotational constants (GHz): 2.296, 0.412, 0.389

**C/C=C/C=N/[C@H]1CO1, C6H9NO**

17
C6H9NO
H 1.998 2.203 3.314
N 1.257 0.972 0.202
H -1.939 -2.401 -2.803
C -1.266 -1.178 -1.185
C 2.003 1.090 1.403
H 3.060 1.243 1.229
H 0.308 -0.714 0.927
C 0.428 0.004 0.114
H -3.188 -1.400 -2.093
H -1.968 -0.666 -3.141
C 1.397 1.645 2.609
O 1.710 0.245 2.516
H 0.339 1.873 2.583
C -0.389 -0.173 -1.074
H -1.357 -1.874 -0.357
C -2.135 -1.418 -2.373
H -0.258 0.550 -1.870

Harmonic vibrations (cm^-1): 75, 111, 118, 160, 224, 257, 326, 426, 464, 499, 658, 806, 810, 872, 947, 969, 994, 1021, 1068, 1092, 1102, 1140, 1156, 1177, 1206, 1285, 1291, 1327, 1391, 1408, 1419, 1489, 1497, 1524, 1675, 1712, 3035, 3075, 3097, 3112, 3125, 3144, 3166, 3174, 3212
Zero-point energy: 3.833 eV
Entropy at 298.15 K (vibrations below 60 cm^-1 counted as 60): 379.4 J/(mol K)
Rotational constants (GHz): 8.363, 0.770, 0.742